## Computed reaction enthalpies from bond strengths (gas phase, 298.15 K, bond dissociation enthalpies in kJ/mol, machine-learned potential, ±2 kJ/mol)

CCC1(C(N)=O)OCCCC1N + [H][H] → CC1(C(N)=O)OCCCC1N + C: ΔH -51.8 kJ/mol
  broken: C-C in CCC1(C(N)=O)OCCCC1N 375.3, H-H in [H][H] 435.4
  formed: C-H in CC1(C(N)=O)OCCCC1N 424.5, C-H in C 438.0